Computed enthalpies of isomers (gas phase, 298.15 K)

**C7H9F2NO3 (±2 kJ/mol)**

isomer	ΔH relative to the lowest isomer listed (kJ/mol)
O=C1NC(=O)[C@H](C(F)F)[C@H]1CCO	0
CC(=O)N/C(O)=C\C(=O)CC(F)F	19
COC[C@H]1C(=O)NC(=O)[C@@H]1C(F)F	40
CC(=O)N/C=C\C(=O)OCC(F)F	45
C=C[C@H](OC/C=C/[N+](=O)[O-])C(F)F	520

**C6H6ClNS (±0.8 kJ/mol)**

isomer	ΔH relative to the lowest isomer listed (kJ/mol)
Cl[C@H]1N[C@@H]1c1cccs1	0
Cl[C@H]1N[C@H]1c1cccs1	7